## Electron affinities of radicals (computed, isolated molecules, 298.15 K, ±2 kJ/mol)

radical: anion; electron affinity (kJ/mol)
C#Cc1cnc(C[NH])cn1: C#Cc1cnc(C[NH-])cn1; 147
C#Cc1cnc(C([CH2])=O)cn1: C#Cc1cnc(C([CH2-])=O)cn1; 231
[C]#Cc1cnc(C=C)cn1: [C-]#Cc1cnc(C=C)cn1; 350
[C]#Cc1cnc(C(C)=O)cn1: [C-]#Cc1cnc(C(C)=O)cn1; 381
[C]#Cc1cnc(C=O)cn1: [C-]#Cc1cnc(C=O)cn1; 389
[C]#Cc1cnc(C#N)cn1: [C-]#Cc1cnc(C#N)cn1; 402